# Bond dissociation enthalpies (computed, isolated molecules, 298.15 K, some bonds left out, from a machine-learned potential, ±1.8 kJ/mol)

## COOCC(N)=O

| bond | radicals formed | bond dissociation enthalpy (kJ/mol) |
| --- | --- | --- |
| O-O | methoxy radical, C[O] + NC(=O)C[O] | 159 |
| C-O | CO[O] + [CH2]C(N)=O | 276 |
| C-O | methyl radical, [CH3] + NC(=O)CO[O] | 291 |
| C-N | COOC[C]=O + amino radical, [NH2] | 422 |
| N-H | COOCC([NH])=O + hydrogen atom, [H] | 483 |

## COOCC=O

| bond | radicals formed | bond dissociation enthalpy (kJ/mol) |
| --- | --- | --- |
| O-O | methoxy radical, C[O] + [O]CC=O | 163 |
| C-O | CO[O] + [CH2]C=O | 251 |
| C-O | methyl radical, [CH3] + [O]OCC=O | 288 |
| C-H | COOC[C]=O + hydrogen atom, [H] | 373 |

## COOCCCl

| bond | radicals formed | bond dissociation enthalpy (kJ/mol) |
| --- | --- | --- |
| O-O | methoxy radical, C[O] + [O]CCCl | 162 |
| C-O | CO[O] + [CH2]CCl | 285 |
| C-O | methyl radical, [CH3] + [O]OCCCl | 285 |
| C-Cl | [CH2]COOC + chlorine atom, [Cl] | 357 |
| C-H | COOC[CH]Cl + hydrogen atom, [H] | 410 |

## COOCCN

| bond | radicals formed | bond dissociation enthalpy (kJ/mol) |
| --- | --- | --- |
| O-O | methoxy radical, C[O] + NCC[O] | 161 |
| C-O | methyl radical, [CH3] + NCCO[O] | 279 |
| C-O | CO[O] + [CH2]CN | 292 |
| C-N | [CH2]COOC + amino radical, [NH2] | 366 |
| C-H | COOC[CH]N + hydrogen atom, [H] | 384 |
| N-H | COOCC[NH] + hydrogen atom, [H] | 420 |

## COOCCO

| bond | radicals formed | bond dissociation enthalpy (kJ/mol) |
| --- | --- | --- |
| O-O | methoxy radical, C[O] + [O]CCO | 162 |
| C-O | methyl radical, [CH3] + [O]OCCO | 281 |
| C-O | CO[O] + [CH2]CO | 294 |
| C-H | COOC[CH]O + hydrogen atom, [H] | 396 |
| C-O | [CH2]COOC + hydroxyl radical, [OH] | 403 |
| O-H | COOCC[O] + hydrogen atom, [H] | 447 |

## COOCCc1ccccc1

| bond | radicals formed | bond dissociation enthalpy (kJ/mol) |
| --- | --- | --- |
| O-O | methoxy radical, C[O] + [O]CCc1ccccc1 | 160 |
| C-O | methyl radical, [CH3] + [O]OCCc1ccccc1 | 279 |
| C-O | CO[O] + [CH2]Cc1ccccc1 | 291 |
| C-H | COOC[CH]c1ccccc1 + hydrogen atom, [H] | 372 |
| C-C | [CH2]COOC + phenyl radical, [c]1ccccc1 | 435 |
| C-H | COOCCc1c[c]ccc1 + hydrogen atom, [H] | 470 |
| C-H | COOCCc1[c]cccc1 + hydrogen atom, [H] | 471 |
| C-H | COOCCc1cc[c]cc1 + hydrogen atom, [H] | 472 |

## COOCF

| bond | radicals formed | bond dissociation enthalpy (kJ/mol) |
| --- | --- | --- |
| O-O | methoxy radical, C[O] + [O]CF | 153 |
| C-O | methyl radical, [CH3] + [O]OCF | 303 |
| C-O | CO[O] + [CH2]F | 321 |

## COOCN

| bond | radicals formed | bond dissociation enthalpy (kJ/mol) |
| --- | --- | --- |
| O-O | methoxy radical, C[O] + NC[O] | 163 |
| C-O | methyl radical, [CH3] + NCO[O] | 278 |
| C-O | CO[O] + [CH2]N | 284 |
| N-H | COOC[NH] + hydrogen atom, [H] | 433 |